## Calculated conformers (gas phase, atoms numbered as in the SMILES, hydrogens last, ±0.004 eV)

### CCO[C@@H]1CC[C@H]2SC[C@@H]12

conformer: shape | ΔE (eV)
- 1: C1-C2-O3-C4 -177°; C2-O3-C4-C5 -165° | 0.000
- 2: C1-C2-O3-C4 86°; C2-O3-C4-C5 -164° | 0.050
- 3: C1-C2-O3-C4 -177°; C2-O3-C4-C5 -74° | 0.121
- 4: C1-C2-O3-C4 -83°; C2-O3-C4-C5 -82° | 0.174

### CCO[C@@H]1CC[C@H]2SC[C@H]12

- 1: C1-C2-O3-C4 -174°; C2-O3-C4-C5 -166° | 0.000
- 2: C1-C2-O3-C4 87°; C2-O3-C4-C5 -167° | 0.052
- 3: C1-C2-O3-C4 -69°; C2-O3-C4-C5 -144° | 0.075
- 4: C1-C2-O3-C4 69°; C2-O3-C4-C5 -101° | 0.090
- 5: C1-C2-O3-C4 -174°; C2-O3-C4-C5 64° | 0.212

### CCO[C@@H]1CC[C@@H]2c3[nH]ncc3CC[C@H]2[C@H](C(=O)c2c[nH]cn2)C1

- 1: C1-C2-O3-C4 -174°; C2-O3-C4-C5 -156°; C15-C16-C17-O18 -30°; C16-C17-C19-C20 177° | 0.000
- 2: C1-C2-O3-C4 85°; C2-O3-C4-C5 -155°; C15-C16-C17-O18 -29°; C16-C17-C19-C20 177° | 0.037
- 3: C1-C2-O3-C4 -179°; C2-O3-C4-C5 -156°; C15-C16-C17-O18 119°; C16-C17-C19-C20 178° | 0.071
- 4: C1-C2-O3-C4 -179°; C2-O3-C4-C5 -82°; C15-C16-C17-O18 -32°; C16-C17-C19-C20 176° | 0.082

### CCO[C@@H]1CC[C@H]2c3[nH]ncc3CC[C@@H]2[C@@H](C(=O)c2c[nH]cn2)C1

- 1: C1-C2-O3-C4 179°; C2-O3-C4-C5 -164°; C15-C16-C17-O18 36°; C16-C17-C19-C20 -178° | 0.000
- 2: C1-C2-O3-C4 80°; C2-O3-C4-C5 -163°; C15-C16-C17-O18 31°; C16-C17-C19-C20 -178° | 0.077
- 3: C1-C2-O3-C4 176°; C2-O3-C4-C5 -164°; C15-C16-C17-O18 34°; C16-C17-C19-C20 -175° | 0.090
- 4: C1-C2-O3-C4 175°; C2-O3-C4-C5 -158°; C15-C16-C17-O18 76°; C16-C17-C19-C20 -179° | 0.109
- 5: C1-C2-O3-C4 175°; C2-O3-C4-C5 62°; C15-C16-C17-O18 28°; C16-C17-C19-C20 -175° | 0.115

### CCO[C@@H]1CCC[C@@H](Br)Cc2c(OC)nnc(C)c21

- 1: C1-C2-O3-C4 179°; C2-O3-C4-C5 -168°; C11-C12-O13-C14 -180° | 0.000
- 2: C1-C2-O3-C4 176°; C2-O3-C4-C5 -166°; C11-C12-O13-C14 175° | 0.047
- 3: C1-C2-O3-C4 79°; C2-O3-C4-C5 -166°; C11-C12-O13-C14 178° | 0.068
- 4: C1-C2-O3-C4 178°; C2-O3-C4-C5 -86°; C11-C12-O13-C14 179° | 0.084

### CCO[C@@H]1CCC[C@H](Br)Cc2c(OC)nnc(C)c21

- 1: C1-C2-O3-C4 175°; C2-O3-C4-C5 -168°; C11-C12-O13-C14 -178° | 0.000
- 2: C1-C2-O3-C4 76°; C2-O3-C4-C5 -169°; C11-C12-O13-C14 -179° | 0.053
- 3: C1-C2-O3-C4 -68°; C2-O3-C4-C5 -146°; C11-C12-O13-C14 179° | 0.077
- 4: C1-C2-O3-C4 177°; C2-O3-C4-C5 -86°; C11-C12-O13-C14 -177° | 0.097